Vibrations of CC(=O)O[C@@H]1CNCCO1, C6H11NO3 (computed, isolated molecules, harmonic):

Vibrational wavenumbers, cm⁻¹: 41, 62, 90, 111, 226, 259, 311, 361, 383, 456, 487, 529, 585, 608, 672, 801, 871, 893, 926, 989, 1003, 1030, 1073, 1092, 1119, 1124, 1143, 1164, 1184, 1235, 1285, 1297, 1305, 1335, 1377, 1390, 1409, 1418, 1443, 1480, 1487, 1488, 1495, 1501, 1506, 1802, 2970, 2974, 3021, 3053, 3068, 3093, 3118, 3128, 3143, 3184, 3555
Zero-point energy: 111.7 kcal/mol
Entropy at 298.15 K (vibrations below 60 cm^-1 counted as 60): 410.9 J/(mol K)
Rotational constants (GHz): 3.301, 0.769, 0.687